Conformers of CCC(C)C (calculated, isolated molecules, atoms numbered as in the SMILES, hydrogens last, machine-learned potential, ±0.1 kcal/mol)

conformer	shape	energy above the lowest (kcal/mol)
1	C1-C2-C3-C4 62°	0.00
2	C1-C2-C3-C4 -63°	0.77